# Electron affinities of radicals (calculated, isolated molecules, 298.15 K, ±1.9 kJ/mol)

radical: anion; electron affinity (kJ/mol)
- [NH]CC=CC(F)(F)F: [NH-]CC=CC(F)(F)F; 129